**Geometry and vibrations, computed (gas phase, Å, at the energy minimum)**

C=CCC/C=C\C(F)F, C7H10F2:

19
C=CCC/C=C\C(F)F C7H10F2
C -0.8817 -2.5712 0.1398
C 0.0195 -1.6120 0.3468
C 0.0239 -0.7094 1.5405
C -0.2195 0.7604 1.1582
C 0.9112 1.3259 0.3539
C 0.9483 1.5377 -0.9626
C -0.1604 1.2389 -1.9046
F 0.2811 0.3778 -2.8665
F -0.5423 2.3745 -2.5548
H -1.6680 -2.7672 0.8576
H -0.8534 -3.1873 -0.7470
H 0.7913 -1.4437 -0.3964
H -0.7488 -1.0287 2.2408
H 0.9834 -0.7824 2.0594
H -1.1674 0.8370 0.6276
H -0.3187 1.3487 2.0717
H 1.8081 1.5603 0.9171
H 1.8362 1.9421 -1.4313
H -1.0430 0.7985 -1.4499

Harmonic vibrations (cm^-1): 25, 36, 69, 107, 178, 223, 303, 359, 426, 434, 515, 559, 629, 672, 776, 851, 858, 942, 959, 1008, 1013, 1030, 1040, 1082, 1105, 1138, 1157, 1221, 1264, 1276, 1323, 1344, 1359, 1373, 1380, 1459, 1470, 1492, 1508, 1694, 1724, 3028, 3052, 3084, 3102, 3137, 3141, 3149, 3156, 3186, 3236
Zero-point energy: 410.6 kJ/mol
Entropy at 298.15 K (vibrations below 60 cm^-1 counted as 60): 412.9 J/(mol K)
Rotational constants (GHz): 2.298, 0.951, 0.759

COC(=O)c1ncns1, C4H4N2O2S:

13
COC(=O)c1ncns1 C4H4N2O2S
C -2.4226 0.2623 1.0962
O -1.1135 -0.2005 0.7313
C -0.4884 0.5723 -0.1447
O -0.9278 1.5879 -0.6257
C 0.8598 0.0594 -0.4996
N 1.4352 -1.0227 -0.0394
C 2.6622 -1.1164 -0.6201
N 3.0522 -0.1945 -1.4763
S 1.8415 0.9029 -1.6124
H -2.7914 -0.4624 1.8111
H -2.3593 1.2511 1.5415
H -3.0617 0.3024 0.2186
H 3.3141 -1.9416 -0.3806

Harmonic vibrations (cm^-1): 52, 118, 138, 153, 236, 298, 354, 466, 518, 635, 695, 780, 797, 826, 889, 929, 977, 1140, 1185, 1202, 1225, 1297, 1326, 1413, 1480, 1498, 1506, 1535, 1776, 3071, 3156, 3192, 3237
Zero-point energy: 227.9 kJ/mol
Entropy at 298.15 K (vibrations below 60 cm^-1 counted as 60): 380.0 J/(mol K)
Rotational constants (GHz): 3.776, 0.943, 0.758